Calculated enthalpies of isomers of C6H10O5S (isolated molecules, 298.15 K, ±0.2 kcal/mol):

isomer,enthalpy above the lowest of these (kcal/mol)
CS(=O)(=O)[C@H](O)C(=O)C[C@@H]1CO1,0.0
CS(=O)(=O)[C@H](O)C(=O)C[C@H]1CO1,0.1